Conformers (computed, isolated molecules, atoms numbered as in the SMILES, hydrogens last, machine-learned potential, ±0.4 kJ/mol)

**Nc1ccc(CCC=O)cc1**

conformer	shape	relative energy (kJ/mol)
1	H12-N1-C2-C3 -27°; C4-C5-C6-C7 -89°; C5-C6-C7-C8 180°; C6-C7-C8-O9 -1°	0.0
2	H12-N1-C2-C3 156°; C4-C5-C6-C7 85°; C5-C6-C7-C8 76°; C6-C7-C8-O9 12°	0.1
3	H12-N1-C2-C3 156°; C4-C5-C6-C7 -93°; C5-C6-C7-C8 76°; C6-C7-C8-O9 13°	0.3
4	H12-N1-C2-C3 -156°; C4-C5-C6-C7 -85°; C5-C6-C7-C8 -177°; C6-C7-C8-O9 -118°	4.0
5	H12-N1-C2-C3 156°; C4-C5-C6-C7 -107°; C5-C6-C7-C8 62°; C6-C7-C8-O9 -137°	4.3

**O=C[C@H](Br)CC(F)F**

conformer	shape	relative energy (kJ/mol)
1	O1-C2-C3-Br4 125°; C2-C3-C5-C6 -176°; C3-C5-C6-F7 176°	0.0
2	O1-C2-C3-Br4 122°; C2-C3-C5-C6 -68°; C3-C5-C6-F7 -56°	0.6
3	O1-C2-C3-Br4 -123°; C2-C3-C5-C6 -179°; C3-C5-C6-F7 177°	5.0
4	O1-C2-C3-Br4 110°; C2-C3-C5-C6 -89°; C3-C5-C6-F7 -66°	6.5
5	O1-C2-C3-Br4 -146°; C2-C3-C5-C6 63°; C3-C5-C6-F7 -61°	8.1

**O=C[C@H](Br)COC(F)(F)F**

conformer	shape	relative energy (kJ/mol)
1	O1-C2-C3-Br4 123°; C2-C3-C5-O6 -173°; C3-C5-O6-C7 -175°; C5-O6-C7-F8 61°	0.0
2	O1-C2-C3-Br4 110°; C2-C3-C5-O6 -74°; C3-C5-O6-C7 174°; C5-O6-C7-F8 59°	0.7
3	O1-C2-C3-Br4 124°; C2-C3-C5-O6 -179°; C3-C5-O6-C7 100°; C5-O6-C7-F8 65°	2.0
4	O1-C2-C3-Br4 -113°; C2-C3-C5-O6 -64°; C3-C5-O6-C7 177°; C5-O6-C7-F8 59°	2.1
5	O1-C2-C3-Br4 -115°; C2-C3-C5-O6 -60°; C3-C5-O6-C7 -101°; C5-O6-C7-F8 55°	2.8

**O=C[C@H](Br)C[SiH3]**

conformer	shape	relative energy (kJ/mol)
1	O1-C2-C3-Br4 118°; C2-C3-C5-Si6 -74°	0.0
2	O1-C2-C3-Br4 125°; C2-C3-C5-Si6 180°	0.4
3	O1-C2-C3-Br4 132°; C2-C3-C5-Si6 68°	1.7
4	O1-C2-C3-Br4 -128°; C2-C3-C5-Si6 62°	7.2
5	O1-C2-C3-Br4 -4°; C2-C3-C5-Si6 68°	14.2

**O=CC(C=O)Cc1ccc(F)cc1**

conformer	shape	relative energy (kJ/mol)
1	O1-C2-C3-C4 -70°; C2-C3-C4-O5 -126°; C2-C3-C6-C7 -64°; C3-C6-C7-C8 -70°	0.0
2	O1-C2-C3-C4 -6°; C2-C3-C4-O5 117°; C2-C3-C6-C7 159°; C3-C6-C7-C8 -87°	0.6
3	O1-C2-C3-C4 -13°; C2-C3-C4-O5 -149°; C2-C3-C6-C7 54°; C3-C6-C7-C8 -95°	1.7
4	O1-C2-C3-C4 -131°; C2-C3-C4-O5 13°; C2-C3-C6-C7 174°; C3-C6-C7-C8 -76°	1.9
5	O1-C2-C3-C4 -160°; C2-C3-C4-O5 9°; C2-C3-C6-C7 59°; C3-C6-C7-C8 89°	4.6

**O=CC(C=O)Cc1ccncc1**

conformer	shape	relative energy (kJ/mol)
1	O1-C2-C3-C4 132°; C2-C3-C4-O5 -122°; C2-C3-C6-C7 -155°; C3-C6-C7-C8 -91°	0.0
2	O1-C2-C3-C4 -112°; C2-C3-C4-O5 -79°; C2-C3-C6-C7 76°; C3-C6-C7-C8 80°	0.3
3	O1-C2-C3-C4 -41°; C2-C3-C4-O5 -150°; C2-C3-C6-C7 52°; C3-C6-C7-C8 78°	1.9
4	O1-C2-C3-C4 -150°; C2-C3-C4-O5 -11°; C2-C3-C6-C7 -73°; C3-C6-C7-C8 -95°	2.4